# Calculated conformers (gas phase, atoms numbered as in the SMILES, hydrogens last, machine-learned potential, ±0.4 kJ/mol)

## CC(=O)[C@H](F)Cc1ccc(F)cc1

conformer	shape	relative energy (kJ/mol)
1	C1-C2-C4-F5 9°; C2-C4-C6-C7 56°; C4-C6-C7-C8 -95°	0.00
2	C1-C2-C4-F5 3°; C2-C4-C6-C7 -172°; C4-C6-C7-C8 90°	5.64
3	C1-C2-C4-F5 29°; C2-C4-C6-C7 -64°; C4-C6-C7-C8 100°	11.34
4	C1-C2-C4-F5 -52°; C2-C4-C6-C7 -82°; C4-C6-C7-C8 -83°	12.10

## O[C@@H](CCl)[C@H](O)Cc1ccco1

conformer	shape	relative energy (kJ/mol)
1	H13-O1-C2-C3 51°; O1-C2-C3-Cl4 -60°; O1-C2-C5-O6 -177°; C2-C5-O6-H18 -166°; C2-C5-C7-C8 -173°	0.00
2	H13-O1-C2-C3 51°; O1-C2-C3-Cl4 -58°; O1-C2-C5-O6 -58°; C2-C5-O6-H18 50°; C2-C5-C7-C8 -57°; hydrogen bond O6-H···O1 2.22 Å	0.54
3	H13-O1-C2-C3 -47°; O1-C2-C3-Cl4 58°; O1-C2-C5-O6 -179°; C2-C5-O6-H18 -168°; C2-C5-C7-C8 -173°	0.85
4	H13-O1-C2-C3 -46°; O1-C2-C3-Cl4 57°; O1-C2-C5-O6 179°; C2-C5-O6-H18 -86°; C2-C5-C7-C8 58°	1.96

## C#C[C@H]1CSC[C@](O)(OCc2nnc(CCO)s2)[C@H](F)C1

conformer	shape	relative energy (kJ/mol)
1	C6-C7-O8-H28 27°; C6-C7-O9-C10 177°; C7-O9-C10-C11 -176°; O9-C10-C11-N12 149°; N13-C14-C15-C16 13°; hydrogen bond O17-H···N13 2.12 Å	0.00
2	C6-C7-O8-H28 28°; C6-C7-O9-C10 -165°; C7-O9-C10-C11 -62°; O9-C10-C11-N12 112°; N13-C14-C15-C16 -79°	4.98
3	C6-C7-O8-H28 -14°; C6-C7-O9-C10 180°; C7-O9-C10-C11 95°; O9-C10-C11-N12 -123°; N13-C14-C15-C16 92°	11.13
4	C6-C7-O8-H28 24°; C6-C7-O9-C10 177°; C7-O9-C10-C11 95°; O9-C10-C11-N12 -121°; N13-C14-C15-C16 25°	11.70
5	C6-C7-O8-H28 -164°; C6-C7-O9-C10 78°; C7-O9-C10-C11 97°; O9-C10-C11-N12 -43°; N13-C14-C15-C16 -62°; hydrogen bond O8-H···N12 1.91 Å	14.89

## C#C[C@H]1CSC[C@](O)(OCc2nnc(CCO)s2)[C@@H](F)C1

conformer	shape	relative energy (kJ/mol)
1	C6-C7-O8-H28 155°; C6-C7-O9-C10 166°; C7-O9-C10-C11 -176°; O9-C10-C11-N12 148°; N13-C14-C15-C16 12°; hydrogen bond O17-H···N13 2.12 Å	0.00
2	C6-C7-O8-H28 69°; C6-C7-O9-C10 60°; C7-O9-C10-C11 162°; O9-C10-C11-N12 137°; N13-C14-C15-C16 -20°; hydrogen bond O17-H···N13 2.10 Å	2.01
3	C6-C7-O8-H28 33°; C6-C7-O9-C10 83°; C7-O9-C10-C11 -167°; O9-C10-C11-N12 -167°; N13-C14-C15-C16 18°; hydrogen bond O17-H···N13 2.10 Å	2.08
4	C6-C7-O8-H28 167°; C6-C7-O9-C10 66°; C7-O9-C10-C11 152°; O9-C10-C11-N12 147°; N13-C14-C15-C16 -120°	3.05
5	C6-C7-O8-H28 168°; C6-C7-O9-C10 77°; C7-O9-C10-C11 99°; O9-C10-C11-N12 -170°; N13-C14-C15-C16 119°	6.33

## C#C[C@H]1CSC[C@@](O)(OCc2nnc(CCO)s2)[C@@H](F)C1

conformer	shape	relative energy (kJ/mol)
1	C6-C7-O8-H28 -163°; C6-C7-O9-C10 -59°; C7-O9-C10-C11 -168°; O9-C10-C11-N12 -140°; N13-C14-C15-C16 -94°	0.00
2	C6-C7-O8-H28 69°; C6-C7-O9-C10 -151°; C7-O9-C10-C11 97°; O9-C10-C11-N12 -45°; N13-C14-C15-C16 -15°; hydrogen bond O8-H···N12 1.94 Å; hydrogen bond O17-H···N13 2.13 Å	5.06
3	C6-C7-O8-H28 172°; C6-C7-O9-C10 -47°; C7-O9-C10-C11 94°; O9-C10-C11-N12 -122°; N13-C14-C15-C16 16°; hydrogen bond O17-H···N13 2.12 Å	11.64
4	C6-C7-O8-H28 52°; C6-C7-O9-C10 169°; C7-O9-C10-C11 64°; O9-C10-C11-N12 -115°; N13-C14-C15-C16 18°; hydrogen bond O17-H···N13 2.12 Å	14.59
5	C6-C7-O8-H28 -168°; C6-C7-O9-C10 -59°; C7-O9-C10-C11 160°; O9-C10-C11-N12 -126°; N13-C14-C15-C16 100°	19.90

## C=C/C=N/COC

conformer	shape	relative energy (kJ/mol)
1	C1-C2-C3-N4 180°; C3-N4-C5-O6 -8°; N4-C5-O6-C7 -83°	0.00
2	C1-C2-C3-N4 180°; C3-N4-C5-O6 0°; N4-C5-O6-C7 180°	0.52
3	C1-C2-C3-N4 180°; C3-N4-C5-O6 -130°; N4-C5-O6-C7 -69°	3.78
4	C1-C2-C3-N4 -7°; C3-N4-C5-O6 129°; N4-C5-O6-C7 68°	14.92
5	C1-C2-C3-N4 -180°; C3-N4-C5-O6 179°; N4-C5-O6-C7 -180°	16.40